Computed isomers (gas phase, 298.15 K):

**C10H18N2S (±1 kJ/mol)**

isomer: ΔH relative to the lowest isomer listed (kJ/mol)
- C=C[C@H]1CC[C@H]2C[C@@H](NN)CS[C@H]21: 14
- C=C[C@H]1CC[C@H]2C[C@H](NN)CS[C@H]21: 3
- C=C[C@H]1CC[C@H]2C[C@H](NN)CS[C@@H]21: 1
- C=C[C@H]1CC[C@H]2C[C@@H](NN)CS[C@@H]21: 0

**C8H9NO2 (±0.9 kJ/mol)**

- C=C/C=C(/CO)C(=O)CC#N: 9
- C=C/C=C(\CO)C(=O)CC#N: 0

**C7H15O2P (±1.9 kJ/mol)**

- COCCC(=O)CP(C)C: 112
- C=CCCC(O)(O)P(C)C: 112
- CP(C)CC(=O)CCCO: 61
- CC(C)(C)C[P@H]CC(=O)O: 0

**C12H15F3OSi (±1.1 kJ/mol)**

- C[Si](C)(C)/C=C\c1cccc(OC(F)(F)F)c1: 9
- C[Si](C)(C)/C=C/c1cccc(OC(F)(F)F)c1: 0